Reaction enthalpies from bond strengths, computed (gas phase, 298.15 K, bond dissociation enthalpies in kJ/mol, ±2 kJ/mol)

C#CCc1cncs1 + OO -> C#CO + OCc1cncs1
Broken: C-C in C#CCc1cncs1 458, O-O in OO 210
Formed: C-O in C#CO 512, C-O in OCc1cncs1 333
ΔH = 668 - 845 = -177 kJ/mol

CC(C)(C)c1cccc2ccc(CN)cc12 + Cl -> CC(C)(C)c1cc(Cl)cc2ccc(CN)cc12 + [H][H]
Broken: C-H in CC(C)(C)c1cccc2ccc(CN)cc12 470, Cl-H in Cl 431
Formed: C-Cl in CC(C)(C)c1cc(Cl)cc2ccc(CN)cc12 407, H-H in [H][H] 435
ΔH = 901 - 842 = 59 kJ/mol

COCOC(=O)C(N)C(C)=O + OO -> CC(=O)C(N)C(=O)O + COCOO
Broken: C-O in COCOC(=O)C(N)C(C)=O 406, O-O in OO 210
Formed: C-O in CC(=O)C(N)C(=O)O 470, O-O in COCOO 183
ΔH = 616 - 653 = -37 kJ/mol

C=CCC=CC(F)(F)F + OO -> C=CCC(O)=CC(F)(F)F + O
Broken: C-H in C=CCC=CC(F)(F)F 459, O-O in OO 210
Formed: C-O in C=CCC(O)=CC(F)(F)F 467, H-O in O 496
ΔH = 669 - 963 = -294 kJ/mol

COC(=O)c1cc(S(C)(=O)=O)nc(C(=O)OC)n1 + ClCl -> Cl + COC(=O)c1nc(C(=O)OCCl)cc(S(C)(=O)=O)n1
Broken: H-C in COC(=O)c1cc(S(C)(=O)=O)nc(C(=O)OC)n1 418, Cl-Cl in ClCl 242
Formed: H-Cl in Cl 431, C-Cl in COC(=O)c1nc(C(=O)OCCl)cc(S(C)(=O)=O)n1 342
ΔH = 660 - 773 = -113 kJ/mol

C=CCNC=CCCl + C -> C=CCNC=CC(C)Cl + [H][H]
Broken: C-H in C=CCNC=CCCl 351, C-H in C 438
Formed: C-C in C=CCNC=CC(C)Cl 312, H-H in [H][H] 435
ΔH = 789 - 747 = 42 kJ/mol